**Reaction enthalpies from bond strengths, calculated (isolated molecules, 298.15 K, bond dissociation enthalpies in kcal/mol, from a machine-learned potential, ±0.5 kcal/mol)**

CCC(N)CBr + N -> CCC(N)CN + Br; broken C-Br in CCC(N)CBr 72.6, N-H in N 107.2; formed C-N in CCC(N)CN 86.7, Br-H in Br 87.2; ΔH 179.8 - 173.9 = 5.9 kcal/mol

CCC(N)CC(C)(C)C + O -> CCC(N)CO + CC(C)C; broken C-C in CCC(N)CC(C)(C)C 84.5, O-H in O 118.6; formed C-O in CCC(N)CO 96.9, C-H in CC(C)C 96.8; ΔH 203.1 - 193.7 = 9.4 kcal/mol

CCC(N)CC(N)=O + BrBr -> CCC(Br)CC(N)=O + NBr; broken C-N in CCC(N)CC(N)=O 89.3, Br-Br in BrBr 46.0; formed C-Br in CCC(Br)CC(N)=O 72.4, N-Br in NBr 52.1; ΔH 135.3 - 124.5 = 10.8 kcal/mol

CCC(N)CCN + CCl -> CCCC(N)CCN + Cl; broken C-H in CCC(N)CCN 101.0, C-Cl in CCl 83.6; formed C-C in CCCC(N)CCN 88.0, H-Cl in Cl 103.0; ΔH 184.6 - 191.0 = -6.4 kcal/mol

CCC(N)CNC(C)=O + ClCl -> CC(=O)NCCl + CCC(N)Cl; broken C-C in CCC(N)CNC(C)=O 79.1, Cl-Cl in ClCl 57.8; formed C-Cl in CC(=O)NCCl 77.1, C-Cl in CCC(N)Cl 83.9; ΔH 136.9 - 161.0 = -24.1 kcal/mol

CCC(N)COC(C)=O + O -> CCC(N)CO + CC(=O)O; broken C-O in CCC(N)COC(C)=O 89.8, O-H in O 118.6; formed C-O in CCC(N)CO 96.9, O-H in CC(=O)O 109.3; ΔH 208.4 - 206.2 = 2.2 kcal/mol